Relaxed molecules: computed positions (Å); atoms in the order of the SMILES, hydrogens last

CC[C@H](C=O)COC(F)(F)F:

Angles: C1–C2–C3 114°, C2–C3–C4 110°, C2–C3–C6 114°, C4–C3–C6 110°, C3–C4–O5 125°, C3–C6–O7 106°, C6–O7–C8 115°, O7–C8–F9 108°, O7–C8–F10 113°, O7–C8–F11 113°, F9–C8–F10 108°, F9–C8–F11 108°, F10–C8–F11 107°

| atom | x (Å) | y (Å) | z (Å) |
| --- | --- | --- | --- |
| C1 | 1.936 | -0.774 | -0.030 |
| C2 | 1.419 | 0.579 | 0.437 |
| C3 | -0.019 | 0.536 | 0.975 |
| C4 | -0.053 | -0.218 | 2.279 |
| O5 | -0.765 | -1.166 | 2.503 |
| C6 | -1.021 | -0.057 | 0.012 |
| O7 | -0.939 | 0.724 | -1.195 |
| C8 | -1.740 | 0.318 | -2.185 |
| F9 | -1.569 | 1.125 | -3.216 |
| F10 | -1.473 | -0.932 | -2.584 |
| F11 | -3.033 | 0.342 | -1.844 |
| H12 | 1.402 | -1.121 | -0.912 |
| H13 | 1.835 | -1.536 | 0.745 |
| H14 | 2.991 | -0.706 | -0.293 |
| H15 | 2.061 | 0.970 | 1.230 |
| H16 | 1.460 | 1.297 | -0.380 |
| H17 | -0.317 | 1.564 | 1.208 |
| H18 | 0.649 | 0.156 | 3.047 |
| H19 | -0.791 | -1.098 | -0.208 |
| H20 | -2.031 | -0.002 | 0.415 |

C#CCC#CC[SiH3]:

Angles: C1–C2–C3 179°, C2–C3–C4 113°, C3–C4–C5 179°, C4–C5–C6 176°, C5–C6–Si7 111°

| atom | x (Å) | y (Å) | z (Å) |
| --- | --- | --- | --- |
| C1 | -0.625 | -3.144 | 1.580 |
| C2 | 0.261 | -2.333 | 1.503 |
| C3 | 1.347 | -1.353 | 1.417 |
| C4 | 1.012 | -0.202 | 0.575 |
| C5 | 0.751 | 0.755 | -0.111 |
| C6 | 0.354 | 1.875 | -0.954 |
| Si7 | -1.398 | 1.627 | -1.599 |
| H8 | -1.408 | -3.858 | 1.645 |
| H9 | 2.240 | -1.843 | 1.024 |
| H10 | 1.597 | -1.008 | 2.421 |
| H11 | 1.034 | 1.976 | -1.801 |
| H12 | 0.399 | 2.810 | -0.393 |
| H13 | -2.333 | 1.536 | -0.464 |
| H14 | -1.463 | 0.389 | -2.395 |
| H15 | -1.768 | 2.776 | -2.449 |

CC#C[N+](=O)[O-]:

Angles: C1–C2–C3 180°, C2–C3–N4 180°, C3–N4–O5 117°, C3–N4–O6 117°, O5–N4–O6 126°

| atom | x (Å) | y (Å) | z (Å) |
| --- | --- | --- | --- |
| C1 | -0.795 | -0.184 | -1.611 |
| C2 | -0.156 | -0.039 | -0.312 |
| C3 | 0.370 | 0.083 | 0.761 |
| N4 | 0.988 | 0.232 | 2.005 |
| O5 | 0.785 | 1.279 | 2.604 |
| O6 | 1.683 | -0.697 | 2.395 |
| H7 | -1.388 | 0.698 | -1.845 |
| H8 | -0.042 | -0.315 | -2.384 |
| H9 | -1.445 | -1.056 | -1.614 |

C=C(C)[C@H]1NC(=O)[C@H]1Cl:

Angles: C1–C2–C3 123°, C1–C2–C4 122°, C3–C2–C4 115°, C2–C4–N5 117°, C2–C4–C8 118°, N5–C4–C8 86°, C4–N5–C6 97°, N5–C6–O7 134°, N5–C6–C8 91°, O7–C6–C8 135°, C4–C8–C6 86°, C4–C8–Cl9 118°, C6–C8–Cl9 115°

| atom | x (Å) | y (Å) | z (Å) |
| --- | --- | --- | --- |
| C1 | 1.652 | -0.972 | 0.173 |
| C2 | 0.882 | -0.053 | -0.407 |
| C3 | 1.424 | 1.149 | -1.118 |
| C4 | -0.611 | -0.149 | -0.398 |
| N5 | -1.203 | -1.330 | 0.224 |
| C6 | -1.900 | -0.673 | 1.199 |
| O7 | -2.627 | -1.029 | 2.080 |
| C8 | -1.394 | 0.687 | 0.673 |
| Cl9 | -0.460 | 1.634 | 1.823 |
| H10 | 1.227 | -1.821 | 0.690 |
| H11 | 2.729 | -0.885 | 0.153 |
| H12 | 2.511 | 1.166 | -1.084 |
| H13 | 1.110 | 1.154 | -2.165 |
| H14 | 1.050 | 2.066 | -0.661 |
| H15 | -1.001 | 0.042 | -1.401 |
| H16 | -1.209 | -2.299 | -0.050 |
| H17 | -2.179 | 1.315 | 0.267 |

C=C(C)C(=O)CC(=O)c1ccc(F)cc1:

Angles: C1–C2–C3 123°, C1–C2–C4 121°, C3–C2–C4 115°, C2–C4–O5 120°, C2–C4–C6 120°, O5–C4–C6 120°, C4–C6–C7 114°, C6–C7–O8 120°, C6–C7–C9 119°, O8–C7–C9 121°, C7–C9–C10 118°, C7–C9–C15 122°, C10–C9–C15 120°, C9–C10–C11 121°, C10–C11–C12 118°, C11–C12–F13 119°, C11–C12–C14 123°, F13–C12–C14 119°, C12–C14–C15 119°, C9–C15–C14 120°

| atom | x (Å) | y (Å) | z (Å) |
| --- | --- | --- | --- |
| C1 | 2.270 | -2.068 | -0.428 |
| C2 | 2.386 | -0.997 | 0.368 |
| C3 | 3.046 | -1.035 | 1.712 |
| C4 | 1.846 | 0.326 | -0.042 |
| O5 | 1.963 | 1.287 | 0.695 |
| C6 | 1.147 | 0.478 | -1.389 |
| C7 | -0.208 | -0.212 | -1.466 |
| O8 | -0.351 | -1.196 | -2.164 |
| C9 | -1.343 | 0.345 | -0.683 |
| C10 | -2.574 | -0.317 | -0.753 |
| C11 | -3.667 | 0.151 | -0.046 |
| C12 | -3.509 | 1.289 | 0.731 |
| F13 | -4.564 | 1.745 | 1.419 |
| C14 | -2.309 | 1.966 | 0.826 |
| C15 | -1.218 | 1.487 | 0.110 |
| H16 | 1.781 | -2.026 | -1.390 |
| H17 | 2.657 | -3.027 | -0.112 |
| H18 | 2.352 | -0.717 | 2.488 |
| H19 | 3.400 | -2.039 | 1.934 |
| H20 | 3.887 | -0.343 | 1.744 |
| H21 | 1.033 | 1.547 | -1.557 |
| H22 | 1.760 | 0.053 | -2.181 |
| H23 | -2.650 | -1.200 | -1.370 |
| H24 | -4.627 | -0.342 | -0.086 |
| H25 | -2.236 | 2.845 | 1.449 |
| H26 | -0.272 | 2.002 | 0.192 |

CSc1cc(CCO)[nH]n1:

Angles: C1–S2–C3 100°, S2–C3–C4 126°, S2–C3–N10 123°, C4–C3–N10 112°, C3–C4–C5 105°, C4–C5–C6 131°, C4–C5–N9 106°, C6–C5–N9 122°, C5–C6–C7 113°, C6–C7–O8 108°, C5–N9–N10 113°, C3–N10–N9 104°

| atom | x (Å) | y (Å) | z (Å) |
| --- | --- | --- | --- |
| C1 | 2.356 | 1.499 | -3.000 |
| S2 | 1.508 | 2.490 | -1.763 |
| C3 | 0.621 | 1.232 | -0.938 |
| C4 | -0.265 | 1.425 | 0.147 |
| C5 | -0.717 | 0.161 | 0.456 |
| C6 | -1.677 | -0.318 | 1.493 |
| C7 | -1.138 | -1.464 | 2.327 |
| O8 | -1.003 | -2.595 | 1.467 |
| N9 | -0.117 | -0.677 | -0.416 |
| N10 | 0.716 | -0.049 | -1.276 |
| H11 | 1.638 | 0.991 | -3.637 |
| H12 | 3.000 | 0.765 | -2.524 |
| H13 | 2.951 | 2.193 | -3.588 |
| H14 | -0.534 | 2.350 | 0.624 |
| H15 | -1.916 | 0.517 | 2.151 |
| H16 | -2.609 | -0.642 | 1.027 |
| H17 | -1.834 | -1.689 | 3.137 |
| H18 | -0.172 | -1.192 | 2.757 |
| H19 | -0.626 | -3.318 | 1.968 |
| H20 | -0.184 | -1.679 | -0.411 |